## Tautomeric equilibria (calculated, isolated molecules, 298.15 K, ±0.6 kcal/mol)

| tautomer A | tautomer B | ΔH (A to B) (kcal/mol) | ΔG (A to B) (kcal/mol) |
| --- | --- | --- | --- |
| CP(C)CC(=O)OC(=O)CC1CCC1 | CP(C)C=C(O)OC(O)=CC1CCC1 | 37.8 | 37.5 |
| CP(C)CC(=O)OC(=O)CC1CCC1 | CP(C)C=C(O)OC(=O)CC1CCC1 | 15.8 | 15.4 |
| CP(C)CC(=O)OC(=O)CC1CCC1 | CP(C)CC(=O)OC(O)=CC1CCC1 | 15.7 | 16.0 |